Electron affinities of radicals, calculated (gas phase, 298.15 K, ±2 kJ/mol):

| radical | anion | electron affinity (kJ/mol) |
| --- | --- | --- |
| C[C](N)C(=O)NCC(C)(C)C | C[C-](N)C(=O)NCC(C)(C)C | 81 |
| CC[C](N)C(=O)NCC(C)(C)C | CC[C-](N)C(=O)NCC(C)(C)C | 88 |
| C[C](N)C(=O)NCCc1ccccc1 | C[C-](N)C(=O)NCCc1ccccc1 | 97 |
| CC[C](N)C(=O)NCC1CC1 | CC[C-](N)C(=O)NCC1CC1 | 98 |
| C[C](N)C(=O)NCN | C[C-](N)C(=O)NCN | 101 |
| C[C](N)C(=O)NCC(F)(F)F | C[C-](N)C(=O)NCC(F)(F)F | 109 |
| C[C](N)C(=O)NCO | C[C-](N)C(=O)NCO | 112 |
| CC[C](N)C(=O)NCC(C)=O | CC[C-](N)C(=O)NCC(C)=O | 117 |
| CC[C](N)C(=O)NCC(F)(F)F | CC[C-](N)C(=O)NCC(F)(F)F | 127 |
| C[C](N)C(=O)NCCO | C[C-](N)C(=O)NCCO | 130 |
| CC([NH])C(=O)NCC(C)(C)C | CC([NH-])C(=O)NCC(C)(C)C | 153 |
| CC([NH])C(=O)NCN | CC([NH-])C(=O)NCN | 154 |
| CC(N)C(=O)NC[NH] | CC(N)C(=O)NC[NH-] | 157 |
| CCC([NH])C(=O)NCC(C)(C)C | CCC([NH-])C(=O)NCC(C)(C)C | 161 |
| CCC(N)C(=O)N[CH]C(=O)O | CCC(N)C(=O)N[CH-]C(=O)O | 171 |
| CCC(N)C(=O)N[CH]C(C)=O | CCC(N)C(=O)N[CH-]C(C)=O | 181 |
| [CH2]C(=O)CNC(=O)C(N)CC | [CH2-]C(=O)CNC(=O)C(N)CC | 232 |
| CC(N)C(=O)NCC[O] | CC(N)C(=O)NCC[O-] | 241 |
| CC(N)C(=O)NC[O] | CC(N)C(=O)NC[O-] | 246 |
| CC(N)C(=O)[N]CC(C)(C)C | CC(N)C(=O)[N-]CC(C)(C)C | 277 |
| CCC(N)C(=O)[N]CC(C)(C)C | CCC(N)C(=O)[N-]CC(C)(C)C | 278 |
| CC(N)C(=O)[N]CN | CC(N)C(=O)[N-]CN | 283 |
| CCC(N)C(=O)[N]CC1CC1 | CCC(N)C(=O)[N-]CC1CC1 | 286 |
| CC(N)C(=O)[N]CCc1ccccc1 | CC(N)C(=O)[N-]CCc1ccccc1 | 292 |
| CC(N)C(=O)[N]CO | CC(N)C(=O)[N-]CO | 312 |
| CC(N)C(=O)[N]CCO | CC(N)C(=O)[N-]CCO | 315 |
| CCC(N)C(=O)[N]CC(C)=O | CCC(N)C(=O)[N-]CC(C)=O | 318 |
| CCC(N)C(=O)[N]CC(F)(F)F | CCC(N)C(=O)[N-]CC(F)(F)F | 329 |
| CC(N)C(=O)[N]CC(F)(F)F | CC(N)C(=O)[N-]CC(F)(F)F | 334 |
| CCC(N)C(=O)[N]CC(=O)O | CCC(N)C(=O)[N-]CC(=O)O | 363 |